**Calculated conformers (isolated molecules, atoms numbered as in the SMILES, hydrogens last, machine-learned potential, ±0.4 kJ/mol)**

OC[C@H]1C[C@@H]1/C=C/OC(F)(F)F:

conformer: shape | relative energy (kJ/mol)
1: H13-O1-C2-C3 56°; O1-C2-C3-C4 -154°; C4-C5-C6-C7 -98°; C6-C7-O8-C9 -160°; C7-O8-C9-F10 -61° | 0.0
2: H13-O1-C2-C3 56°; O1-C2-C3-C4 -154°; C4-C5-C6-C7 -99°; C6-C7-O8-C9 164°; C7-O8-C9-F10 -60° | 0.2
3: H13-O1-C2-C3 56°; O1-C2-C3-C4 -153°; C4-C5-C6-C7 26°; C6-C7-O8-C9 -156°; C7-O8-C9-F10 59° | 0.8
4: H13-O1-C2-C3 -52°; O1-C2-C3-C4 83°; C4-C5-C6-C7 25°; C6-C7-O8-C9 -157°; C7-O8-C9-F10 -60° | 0.8
5: H13-O1-C2-C3 -175°; O1-C2-C3-C4 -152°; C4-C5-C6-C7 -106°; C6-C7-O8-C9 164°; C7-O8-C9-F10 -60° | 2.8

CS[C@](C)(C(=O)O)C(=O)c1nnc(NO)c([N+](=O)[O-])c1C:

1: C1-S2-C3-C4 -171°; S2-C3-C5-O6 -84°; C3-C5-O7-H28 -176°; S2-C3-C8-O9 -24°; C3-C8-C10-N11 22° | 0.0
2: C1-S2-C3-C4 160°; S2-C3-C5-O6 18°; C3-C5-O7-H28 -179°; S2-C3-C8-O9 -107°; C3-C8-C10-N11 29° | 3.8
3: C1-S2-C3-C4 44°; S2-C3-C5-O6 29°; C3-C5-O7-H28 -177°; S2-C3-C8-O9 -120°; C3-C8-C10-N11 28°; hydrogen bond N14-H···O18 2.09 Å; hydrogen bond O15-H···N12 1.91 Å | 5.3
4: C1-S2-C3-C4 75°; S2-C3-C5-O6 -75°; C3-C5-O7-H28 -180°; S2-C3-C8-O9 -26°; C3-C8-C10-N11 19° | 9.8
5: C1-S2-C3-C4 73°; S2-C3-C5-O6 -75°; C3-C5-O7-H28 -179°; S2-C3-C8-O9 -21°; C3-C8-C10-N11 9° | 9.9

C#CCCc1cccc(CN)c1:

1: C2-C3-C4-C5 -65°; C3-C4-C5-C6 -86°; C8-C9-C10-N11 91°; C9-C10-N11-H23 56° | 0.0
2: C2-C3-C4-C5 179°; C3-C4-C5-C6 95°; C8-C9-C10-N11 -138°; C9-C10-N11-H23 -176° | 0.1
3: C2-C3-C4-C5 180°; C3-C4-C5-C6 -90°; C8-C9-C10-N11 -90°; C9-C10-N11-H23 58° | 0.4
4: C2-C3-C4-C5 -180°; C3-C4-C5-C6 -92°; C8-C9-C10-N11 -41°; C9-C10-N11-H23 -65° | 0.5
5: C2-C3-C4-C5 -66°; C3-C4-C5-C6 -85°; C8-C9-C10-N11 -92°; C9-C10-N11-H23 57° | 1.1

COc1ccc([C@H](Br)CCBr)cc1:

1: C1-O2-C3-C4 0°; C5-C6-C7-Br8 -120°; C6-C7-C9-C10 -57°; C7-C9-C10-Br11 -63° | 0.0
2: C1-O2-C3-C4 2°; C5-C6-C7-Br8 -113°; C6-C7-C9-C10 -176°; C7-C9-C10-Br11 62° | 1.2
3: C1-O2-C3-C4 -178°; C5-C6-C7-Br8 71°; C6-C7-C9-C10 -60°; C7-C9-C10-Br11 -179° | 5.3
4: C1-O2-C3-C4 -179°; C5-C6-C7-Br8 76°; C6-C7-C9-C10 -173°; C7-C9-C10-Br11 178° | 5.9
5: C1-O2-C3-C4 -180°; C5-C6-C7-Br8 -104°; C6-C7-C9-C10 -173°; C7-C9-C10-Br11 178° | 6.3

CC(C)(C)[C@H]1Nc2nnn(C[N+](=O)[O-])c21:

1: C1-C2-C5-N6 68°; N9-N10-C11-N12 -93°; N10-C11-N12-O13 180° | 0.0
2: C1-C2-C5-N6 66°; N9-N10-C11-N12 -112°; N10-C11-N12-O13 171° | 1.8

NC[C@H](O)Cc1cccs1:

1: H11-N1-C2-C3 83°; N1-C2-C3-O4 40°; C2-C3-O4-H16 -27°; C2-C3-C5-C6 54°; C3-C5-C6-C7 -102°; hydrogen bond O4-H···N1 2.03 Å | 0.0
2: H11-N1-C2-C3 -79°; N1-C2-C3-O4 -53°; C2-C3-O4-H16 37°; C2-C3-C5-C6 -64°; C3-C5-C6-C7 -74°; hydrogen bond O4-H···N1 2.15 Å | 0.9
3: H11-N1-C2-C3 -180°; N1-C2-C3-O4 62°; C2-C3-O4-H16 -171°; C2-C3-C5-C6 177°; C3-C5-C6-C7 -94° | 2.9
4: H11-N1-C2-C3 163°; N1-C2-C3-O4 -54°; C2-C3-O4-H16 39°; C2-C3-C5-C6 -172°; C3-C5-C6-C7 -70°; hydrogen bond O4-H···N1 2.17 Å | 3.6
5: H11-N1-C2-C3 -157°; N1-C2-C3-O4 54°; C2-C3-O4-H16 -38°; C2-C3-C5-C6 -172°; C3-C5-C6-C7 -66°; hydrogen bond O4-H···N1 2.17 Å | 7.6